Conformers (calculated, gas phase, atoms numbered as in the SMILES, hydrogens last, machine-learned potential, ±0.1 kcal/mol)

CC(C)S[C@@](/C=N/c1ncns1)([C@H](Br)Oc1nnno1)N(C)C:

| conformer | shape | relative energy (kcal/mol) |
| --- | --- | --- |
| 1 | C1-C2-S4-C5 -145°; C2-S4-C5-C6 -45°; S4-C5-C6-N7 101°; C6-N7-C8-N9 9°; S4-C5-C13-Br14 171° | 0.00 |
| 2 | C1-C2-S4-C5 177°; C2-S4-C5-C6 -58°; S4-C5-C6-N7 142°; C6-N7-C8-N9 -1°; S4-C5-C13-Br14 58° | 2.42 |
| 3 | C1-C2-S4-C5 78°; C2-S4-C5-C6 75°; S4-C5-C6-N7 95°; C6-N7-C8-N9 19°; S4-C5-C13-Br14 180° | 3.86 |
| 4 | C1-C2-S4-C5 -116°; C2-S4-C5-C6 167°; S4-C5-C6-N7 29°; C6-N7-C8-N9 12°; S4-C5-C13-Br14 -159° | 4.01 |
| 5 | C1-C2-S4-C5 36°; C2-S4-C5-C6 -51°; S4-C5-C6-N7 140°; C6-N7-C8-N9 13°; S4-C5-C13-Br14 57° | 5.14 |

CC(C)S[C@@](/C=N\c1ncns1)([C@@H](Br)Oc1nnno1)N(C)C:

| conformer | shape | relative energy (kcal/mol) |
| --- | --- | --- |
| 1 | C1-C2-S4-C5 128°; C2-S4-C5-C6 37°; S4-C5-C6-N7 -148°; C6-N7-C8-N9 106°; S4-C5-C13-Br14 50° | 0.00 |
| 2 | C1-C2-S4-C5 171°; C2-S4-C5-C6 -178°; S4-C5-C6-N7 51°; C6-N7-C8-N9 62°; S4-C5-C13-Br14 89° | 0.99 |
| 3 | C1-C2-S4-C5 -142°; C2-S4-C5-C6 -39°; S4-C5-C6-N7 -88°; C6-N7-C8-N9 77°; S4-C5-C13-Br14 73° | 2.26 |
| 4 | C1-C2-S4-C5 131°; C2-S4-C5-C6 -51°; S4-C5-C6-N7 -57°; C6-N7-C8-N9 140°; S4-C5-C13-Br14 64° | 2.31 |